Computed tautomeric equilibria (isolated molecules, 298.15 K, machine-learned potential, ±0.02 eV)

{"tautomer_a": "OCCC=C(O)OC(O)=CS", "tautomer_b": "O=C(CS)OC(=O)CCCO", "delta_h_a_to_b_ev": -1.590, "delta_g_a_to_b_ev": -1.609}
{"tautomer_a": "O=C(CCCO)OC(O)=CS", "tautomer_b": "O=C(CS)OC(=O)CCCO", "delta_h_a_to_b_ev": -0.646, "delta_g_a_to_b_ev": -0.627}
{"tautomer_a": "OCCC=C(O)OC(O)C=S", "tautomer_b": "O=C(CS)OC(=O)CCCO", "delta_h_a_to_b_ev": -1.738, "delta_g_a_to_b_ev": -1.765}
{"tautomer_a": "O=C(CS)OC(O)=CCCO", "tautomer_b": "O=C(CS)OC(=O)CCCO", "delta_h_a_to_b_ev": -0.669, "delta_g_a_to_b_ev": -0.659}
{"tautomer_a": "OC(=C[SiH3])OC(O)=CC1CO1", "tautomer_b": "O=C(C[SiH3])OC(=O)CC1CO1", "delta_h_a_to_b_ev": -1.528, "delta_g_a_to_b_ev": -1.573}
{"tautomer_a": "O=C(C[SiH3])OC(O)=CC1CO1", "tautomer_b": "O=C(C[SiH3])OC(=O)CC1CO1", "delta_h_a_to_b_ev": -0.615, "delta_g_a_to_b_ev": -0.650}
{"tautomer_a": "O=C(CC1CO1)OC(O)=C[SiH3]", "tautomer_b": "O=C(C[SiH3])OC(=O)CC1CO1", "delta_h_a_to_b_ev": -0.674, "delta_g_a_to_b_ev": -0.683}